**Calculated proton affinities (gas phase, 298.15 K, machine-learned potential, ±2 kJ/mol)**

**CC(=O)C(NC(=O)c1ccccc1)C(C)C**

{"ion_formed": "CC(=O)C(NC(=[OH+])c1ccccc1)C(C)C", "atom": "O", "proton_affinity_kj_per_mol": 922}

**O=C(O)C1COCC1CO**

{"ion_formed": "OCC1COCC1C(O)=[OH+]", "atom": "O", "proton_affinity_kj_per_mol": 867}
{"ion_formed": "O=C(O)C1C[OH+]CC1CO", "atom": "O", "proton_affinity_kj_per_mol": 860}
{"ion_formed": "O=C([OH2+])C1COCC1CO", "atom": "O", "proton_affinity_kj_per_mol": 799}

**C#CC=C=CCS**

{"ion_formed": "C#CC=C=CC[SH2+]", "atom": "S", "proton_affinity_kj_per_mol": 795}

**CC(=O)c1cc(N)n[nH]1**

{"ion_formed": "CC(=O)c1cc(N)[nH+][nH]1", "atom": "N", "proton_affinity_kj_per_mol": 907}
{"ion_formed": "CC(=O)c1cc([NH3+])n[nH]1", "atom": "N", "proton_affinity_kj_per_mol": 865}
{"ion_formed": "CC(=[OH+])c1cc(N)n[nH]1", "atom": "O", "proton_affinity_kj_per_mol": 853}

**C=C(C)N(C#N)C(=O)O**

{"ion_formed": "C=C(C)N(C#[NH+])C(=O)O", "atom": "N", "proton_affinity_kj_per_mol": 813}
{"ion_formed": "C=C(C)N(C#N)C(O)=[OH+]", "atom": "O", "proton_affinity_kj_per_mol": 786}
{"ion_formed": "C=C(C)N(C#N)C(=O)[OH2+]", "atom": "O", "proton_affinity_kj_per_mol": 671}

**NC(=O)CC=CF**

{"ion_formed": "NC(=[OH+])CC=CF", "atom": "O", "proton_affinity_kj_per_mol": 881}

**CC(=O)C1NC1C=O**

{"ion_formed": "CC(=O)C1[NH2+]C1C=O", "atom": "N", "proton_affinity_kj_per_mol": 887}
{"ion_formed": "CC(=[OH+])C1NC1C=O", "atom": "O", "proton_affinity_kj_per_mol": 842}
{"ion_formed": "CC(=O)C1NC1C=[OH+]", "atom": "O", "proton_affinity_kj_per_mol": 815}

**NC(=O)C1=CCCC1C(F)F**

{"ion_formed": "NC(=[OH+])C1=CCCC1C(F)F", "atom": "O", "proton_affinity_kj_per_mol": 902}

**O=C(O)CC(=O)c1ccc([N+](=O)[O-])cc1**

{"ion_formed": "O=C(O)CC(=[OH+])c1ccc([N+](=O)[O-])cc1", "atom": "O", "proton_affinity_kj_per_mol": 852}

**N#CC(NC(=O)c1ccccc1)C(=O)O**

{"ion_formed": "N#CC(NC(=[OH+])c1ccccc1)C(=O)O", "atom": "O", "proton_affinity_kj_per_mol": 871}

**CN(C)N1CCN(Br)CC1**

{"ion_formed": "CN(C)[NH+]1CCN(Br)CC1", "atom": "N", "proton_affinity_kj_per_mol": 935}
{"ion_formed": "C[NH+](C)N1CCN(Br)CC1", "atom": "N", "proton_affinity_kj_per_mol": 934}
{"ion_formed": "CN(C)N1CC[NH+](Br)CC1", "atom": "N", "proton_affinity_kj_per_mol": 906}